## Calculated enthalpies of isomers (gas phase, 298.15 K)

### C7H10FNO3 (±0.9 kJ/mol)

{"isomer": "CC(=O)N/C=C\\C(=O)OCCF", "relative_enthalpy_kj_per_mol": 0.0}
{"isomer": "CC(=O)N/C=C/C(=O)OCCF", "relative_enthalpy_kj_per_mol": 21.4}

### C6H11N3O (±1.9 kJ/mol)

{"isomer": "CC[C@@](N)(C#N)CC(N)=O", "relative_enthalpy_kj_per_mol": 0.0}
{"isomer": "CC[C@@](N)(C#N)NC(C)=O", "relative_enthalpy_kj_per_mol": 23.0}
{"isomer": "CC(=O)C[C@@](N)(C#N)CN", "relative_enthalpy_kj_per_mol": 70.1}
{"isomer": "CN(CC#N)C(=O)CCN", "relative_enthalpy_kj_per_mol": 73.8}
{"isomer": "CC(=O)N/C=C/C=N/CN", "relative_enthalpy_kj_per_mol": 90.8}
{"isomer": "CN(C)[C@@](N)(C#N)CC=O", "relative_enthalpy_kj_per_mol": 159.8}
{"isomer": "CN(C)/N=C/C=C\\C(N)=O", "relative_enthalpy_kj_per_mol": 173.6}
{"isomer": "CN(C)CC(=O)CC=[N+]=[N-]", "relative_enthalpy_kj_per_mol": 278.2}

### C9H8ClF2N (±2 kJ/mol)

{"isomer": "N=C(CC(F)F)c1ccc(Cl)cc1", "relative_enthalpy_kj_per_mol": 0.0}
{"isomer": "N=C(Cc1ccc(Cl)cc1)C(F)F", "relative_enthalpy_kj_per_mol": 10.9}
{"isomer": "FC(F)/C=N/Cc1ccc(Cl)cc1", "relative_enthalpy_kj_per_mol": 50.0}

### C9H17OP (±0.9 kJ/mol)

{"isomer": "CC[C@@H]1CC[C@H](P(C)C)C1=O", "relative_enthalpy_kj_per_mol": 0.0}
{"isomer": "CC[C@@H]1CC[C@@H](P(C)C)C1=O", "relative_enthalpy_kj_per_mol": 0.6}

### C15H21ClFNO3S (±1.3 kJ/mol)

{"isomer": "O=C(O)N(C(=O)[C@@H]1CSC[C@@H](Cl)C1)[C@]1(F)C[C@H]2CCC[C@H]2C1", "relative_enthalpy_kj_per_mol": 0.0}
{"isomer": "O=C(O)N(C(=O)[C@@H]1CSC[C@H](Cl)C1)C1(F)C[C@@H]2CCC[C@H]2C1", "relative_enthalpy_kj_per_mol": 16.3}
{"isomer": "O=C(O)N(C(=O)[C@@H]1CSC[C@@H](Cl)C1)C1(F)C[C@@H]2CCC[C@H]2C1", "relative_enthalpy_kj_per_mol": 22.7}
{"isomer": "O=C(O)N(C(=O)[C@@H]1CSC[C@@H](Cl)C1)C1(F)C[C@H]2CCC[C@@H]2C1", "relative_enthalpy_kj_per_mol": 30.1}

### C17H31N (±1.2 kJ/mol)

{"isomer": "C1CCC(C[C@@H]2CCC[C@H]3CCCC[C@@H]3N2)CC1", "relative_enthalpy_kj_per_mol": 0.0}
{"isomer": "C1CCC(C[C@@H]2CCC[C@@H]3CCCC[C@@H]3N2)CC1", "relative_enthalpy_kj_per_mol": 1.9}
{"isomer": "C1CCC(C[C@@H]2CCC[C@H]3CCCC[C@H]3N2)CC1", "relative_enthalpy_kj_per_mol": 5.0}
{"isomer": "C1CCC(C[C@@H]2CCC[C@@H]3CCCC[C@H]3N2)CC1", "relative_enthalpy_kj_per_mol": 11.3}